Computed geometry (isolated molecules, Å, at the energy minimum)

NC(=O)c1cc(Oc2ccccc2)n[nH]1, C10H9N3O2

Rotational constants (GHz): 1.489, 0.298, 0.267

24
NC(=O)c1cc(Oc2ccccc2)n[nH]1 C10H9N3O2
O 0.6463 0.9909 1.4759
C 0.9104 -0.9141 -0.1068
C -1.5662 1.3636 2.1846
H -0.3169 1.5327 -0.9670
N 3.0545 -0.5419 -0.3362
C 2.0638 -1.3682 -0.7196
H -3.5910 1.7793 2.7326
H -4.3120 2.2703 0.4135
O 3.5404 -2.6375 -2.0243
C 1.3483 0.2077 0.6231
H -0.0878 -1.3086 -0.1657
C -2.8823 1.7202 1.9191
C 2.3977 -2.4827 -1.6298
N 2.6453 0.4380 0.4808
H 1.5622 -4.0661 -2.5850
C -1.0411 1.5741 -0.1665
H -2.6671 2.1491 -1.4312
C -2.3637 1.9226 -0.4191
C -3.2875 1.9959 0.6174
H -1.2287 1.1463 3.1872
N 1.3692 -3.2864 -1.9847
H 4.0156 -0.6177 -0.6201
H 0.4473 -3.1576 -1.6169
C -0.6567 1.2902 1.1385

COc1nnoc1/N=N/[C@H]1CC[C@@H]2CCC[C@@H](NO)[C@@H]2C1, C13H21N5O3

Rotational constants (GHz): 0.645, 0.125, 0.116

42
COc1nnoc1/N=N/[C@H]1CC[C@@H]2CCC[C@@H](NO)[C@@H]2C1 C13H21N5O3
H -0.3782 2.5917 -2.0624
C -0.9504 2.3521 -1.1591
C 3.9555 -4.6775 3.0746
H -1.8321 4.3115 -0.9697
N -2.7338 -0.9218 -0.2910
H 4.9959 -4.4155 3.2521
H -4.2677 1.1405 0.6129
H -2.6765 3.2385 -2.0746
H -3.0560 -1.7918 -1.9433
N 4.8446 -3.7604 0.6871
H 1.8578 1.7766 0.8090
C 0.7690 0.1813 -0.1423
H 0.2839 -0.1272 0.7879
H -0.5278 2.3839 0.9692
C -0.1568 -0.0317 -1.3358
O 4.0670 -2.2264 -0.6401
H 1.7963 1.8745 -0.9471
H -4.1159 1.3108 -1.1310
H -1.8874 0.5610 0.7934
C 3.2575 -2.2567 0.4325
H 3.9082 -5.5645 2.4465
H -2.6969 3.0206 0.9670
O -3.5307 -1.0990 -1.4802
H -0.4636 -1.0765 -1.3725
C 1.2077 1.6390 -0.0565
H -4.0235 3.5403 -0.0486
C -2.3764 0.4956 -0.1847
H 0.3233 3.6007 0.0438
H 3.4413 -4.8491 4.0125
C 3.7387 -3.2185 1.2753
C -3.1520 2.8850 -0.0175
C -3.5819 1.4327 -0.1866
H -3.3939 -1.1227 0.4540
N 1.9573 -0.6425 -0.3487
O 3.2608 -3.5895 2.4568
C -1.3822 0.8815 -1.2846
N 2.1446 -1.4465 0.5926
C -2.1636 3.2801 -1.1094
C -0.0053 2.5595 0.0257
N 5.0508 -3.1945 -0.4321
H -1.9205 0.7736 -2.2308
H 0.4128 0.1815 -2.2441

COCC(C)(C)COC(=O)n1cnnn1, C8H14N4O3

Rotational constants (GHz): 1.175, 0.401, 0.380

29
COCC(C)(C)COC(=O)n1cnnn1 C8H14N4O3
H -0.3083 1.7392 -2.5298
N 3.0497 -3.1240 -0.1468
H -2.1650 0.6620 -1.1198
H -1.8601 0.3763 0.6067
H 1.2819 2.3364 0.7877
H -1.7428 2.8787 0.7491
N 2.6577 -1.9086 -0.0645
C -1.1627 2.9021 -0.1746
H 0.9746 0.7444 -1.8361
C -1.6205 -1.8546 -0.5849
C -1.3817 0.4559 -0.3784
C 0.9856 -0.7376 1.3156
H -1.0705 -2.7449 -0.8770
O 0.1171 -0.8320 2.1367
C 1.5940 -3.1313 1.4082
H 1.0572 2.5083 -1.7157
C -0.3796 1.6060 -0.3773
C 0.5865 1.5004 0.7977
O 1.4264 0.3305 0.6939
O -0.7379 -0.7594 -0.6983
H -1.8503 3.0619 -1.0044
N 2.4026 -3.9248 0.7647
H 0.0560 1.4722 1.7478
H -2.4834 -1.7322 -1.2453
H 0.9173 -3.3889 2.2010
N 1.7293 -1.8781 0.9242
C 0.3871 1.6480 -1.6949
H -1.9727 -1.9630 0.4452
H -0.4875 3.7568 -0.1309